Calculated geometry and vibrations (gas phase, Å, at the energy minimum)

**CC[C@H]1C=CCC[C@H]1Br, C8H13Br**

22
CC[C@H]1C=CCC[C@H]1Br C8H13Br
H -2.8776 -0.0878 0.4224
H -2.4604 2.4352 0.1250
C 1.7768 -2.2175 0.3853
H -2.3155 1.4744 -1.3281
H 1.6084 1.8452 -0.4149
Br -1.0871 -1.1720 -1.7491
H 0.9206 -2.8091 0.0629
H 2.6755 -2.7452 0.0706
H -0.8977 -1.5148 0.6724
C -0.8066 -0.5901 0.1104
H -0.3296 3.1404 -0.9699
H 2.6599 -0.2866 0.0468
C 1.7380 -0.8157 -0.2047
C -0.4573 2.1508 -0.5485
C -1.9015 0.3902 0.4914
H 1.6916 -0.8676 -1.2933
H 0.6855 0.0907 1.3989
C 0.6222 1.4264 -0.2494
C -1.8596 1.6591 -0.3522
H -1.7333 0.6478 1.5418
H 1.7754 -2.1824 1.4760
C 0.5722 0.0286 0.3062

Frequencies (harmonic, cm-1): 78, 112, 156, 184, 218, 258, 302, 339, 411, 445, 503, 567, 628, 677, 767, 787, 858, 877, 938, 957, 983, 989, 1024, 1059, 1076, 1105, 1127, 1156, 1189, 1195, 1249, 1262, 1284, 1305, 1339, 1364, 1374, 1388, 1393, 1418, 1433, 1478, 1489, 1494, 1506, 1517, 1704, 2961, 3024, 3034, 3035, 3038, 3073, 3083, 3099, 3109, 3118, 3122, 3149, 3172
Zero-point energy: 508 kJ/mol
Entropy at 298.15 K (vibrations below 60 cm^-1 counted as 60): 400.3 J/(mol K)
Rotational constants (GHz): 1.268, 1.147, 0.746

**CC[C@H]1C=CCC[C@@H]1Br, C8H13Br**

22
CC[C@H]1C=CCC[C@@H]1Br C8H13Br
Br 2.2029 -1.2470 1.5680
H 2.8479 0.4758 -0.7051
C -0.2288 -0.8753 0.0965
H 0.9371 0.7581 0.9031
C -0.9567 -0.1441 -1.0066
H -0.6142 -1.6626 2.0575
H -0.6355 0.7922 2.4316
H -2.0242 -1.5495 1.0256
H -2.2185 0.1299 2.7949
C -1.1191 -1.0217 1.3346
H 0.0046 -1.8853 -0.2581
H 1.9723 -0.8512 -1.4600
H -1.9535 0.9826 1.2752
C 1.0943 -0.1723 0.3609
H -2.0139 -0.3637 -1.1079
C -0.3884 0.7335 -1.8353
H 1.4827 1.1061 -2.7910
C 1.0690 1.0848 -1.7813
C -1.5015 0.2973 1.9929
C 1.8528 0.0925 -0.9242
H -0.9960 1.2225 -2.5866
H 1.1864 2.0977 -1.3848

Frequencies (harmonic, cm-1): 56, 102, 155, 181, 218, 258, 265, 352, 372, 421, 470, 581, 664, 687, 779, 788, 849, 891, 925, 953, 978, 992, 1034, 1048, 1091, 1103, 1132, 1142, 1188, 1204, 1234, 1269, 1289, 1313, 1325, 1367, 1377, 1381, 1399, 1420, 1427, 1485, 1496, 1501, 1507, 1517, 1700, 3008, 3021, 3038, 3041, 3047, 3070, 3086, 3098, 3112, 3116, 3118, 3145, 3172
Zero-point energy: 508 kJ/mol
Entropy at 298.15 K (vibrations below 60 cm^-1 counted as 60): 406.3 J/(mol K)
Rotational constants (GHz): 1.508, 0.862, 0.606

**CC[C@H]1C=CCC[C@H]1C(=O)O, C9H14O2**

25
CC[C@H]1C=CCC[C@H]1C(=O)O C9H14O2
H -0.1492 2.5104 -0.5672
H 0.3590 0.8782 3.2113
H -2.9977 0.3421 -2.1306
C 0.4569 1.8537 1.3187
C 0.9730 -0.6744 0.2128
H 0.6815 0.4309 -1.6015
H -2.2158 1.7201 -1.3688
H 1.9335 0.8339 2.4609
C -2.0321 0.7665 -1.8609
H 2.0240 -0.3777 0.1356
C 0.1402 1.6591 0.0364
H -1.1839 -1.1578 -1.4526
H -1.8009 -0.3389 -0.0295
C 0.8622 0.7507 2.2514
C 0.5503 -0.6239 1.6739
C 0.8836 -2.0684 -0.3460
O 1.4116 -2.1417 -1.5896
O 0.4069 -3.0266 0.2039
H 0.4316 2.8601 1.7189
C -1.2539 -0.1845 -0.9615
C 0.1619 0.3175 -0.6456
H 1.3039 -3.0585 -1.8722
H -1.4838 0.9636 -2.7832
H 1.0557 -1.4065 2.2380
H -0.5185 -0.8279 1.7474

Frequencies (harmonic, cm-1): 53, 79, 97, 140, 166, 210, 247, 280, 314, 347, 435, 476, 499, 545, 608, 639, 707, 731, 747, 778, 833, 885, 894, 958, 972, 1000, 1020, 1036, 1063, 1071, 1111, 1124, 1142, 1160, 1194, 1240, 1263, 1282, 1302, 1327, 1331, 1366, 1369, 1378, 1392, 1417, 1425, 1432, 1485, 1490, 1503, 1508, 1517, 1700, 1812, 3016, 3024, 3034, 3036, 3038, 3058, 3070, 3079, 3108, 3112, 3122, 3153, 3175, 3771
Zero-point energy: 574 kJ/mol
Entropy at 298.15 K (vibrations below 60 cm^-1 counted as 60): 429.6 J/(mol K)
Rotational constants (GHz): 1.317, 1.006, 0.681

**CC[C@H]1C=CCC[C@@H]1C(C)=O, C10H16O**

27
CC[C@H]1C=CCC[C@@H]1C(C)=O C10H16O
H -0.8336 -2.0966 0.7849
C -1.0797 3.0192 0.1727
H -2.2225 0.9853 -1.3880
H 0.6997 -2.7001 0.1696
H 0.7323 2.0275 0.7249
C 1.2416 -0.4581 1.4694
H 1.1933 -0.3619 -0.6640
C -0.6308 0.5024 0.0786
H -1.5601 2.9195 1.1462
H 3.2206 0.0440 0.8829
H -2.2351 -1.0763 -2.5808
C -0.7093 -2.1355 -1.3669
H -0.6110 4.0012 0.1291
C 0.4862 -0.5352 0.1557
H -1.8583 2.9940 -0.5885
O 0.6819 -0.1906 2.5111
H 0.4312 2.0263 -1.0059
C -1.5499 0.1971 -1.0723
H 2.8971 -1.6796 0.8534
C -1.5678 -0.9618 -1.7352
H 3.1210 -0.8492 2.4194
H 0.0694 -2.2723 -2.1238
C -0.0799 -1.9532 0.0074
C 2.7158 -0.7636 1.4161
H -1.3093 -3.0475 -1.3831
C -0.0501 1.9165 -0.0299
H -1.1929 0.4485 1.0172

Frequencies (harmonic, cm-1): 42, 71, 86, 139, 148, 152, 219, 229, 280, 313, 324, 388, 441, 489, 540, 592, 609, 688, 730, 770, 837, 872, 906, 942, 956, 978, 988, 997, 1020, 1055, 1069, 1088, 1116, 1135, 1139, 1188, 1203, 1232, 1264, 1285, 1303, 1321, 1350, 1370, 1377, 1381, 1391, 1415, 1419, 1434, 1472, 1483, 1485, 1491, 1499, 1509, 1513, 1699, 1769, 3007, 3016, 3017, 3027, 3034, 3039, 3040, 3063, 3063, 3083, 3108, 3115, 3117, 3154, 3161, 3176
Zero-point energy: 631 kJ/mol
Entropy at 298.15 K (vibrations below 60 cm^-1 counted as 60): 446.2 J/(mol K)
Rotational constants (GHz): 1.200, 1.039, 0.632

**CC[C@H]1C=CCC[C@H]1CC#N, C10H15N**

26
CC[C@H]1C=CCC[C@H]1CC#N C10H15N
C 1.6067 1.3500 -0.4043
H 0.1539 -1.2294 1.9070
H -1.8248 0.8279 3.0096
H 1.3355 1.9532 -2.4305
N 0.0143 -2.6881 -3.2238
C 1.1661 1.0713 -1.8107
H 1.2531 1.2932 1.6522
H -0.9278 1.5545 -1.7485
H -0.1590 -2.3324 -0.1130
C -0.9452 0.1894 3.0930
C -0.3041 0.6669 -1.8733
H -1.5697 -1.1952 1.5787
H 2.5768 1.8121 -0.2659
H 1.2273 -1.3888 -0.6321
C 0.1797 -1.6026 -0.8467
H 1.7970 0.2871 -2.2421
C -0.4759 0.3722 0.5991
H -0.5380 0.2415 -2.8494
C -0.6602 -0.3174 -0.7599
H -1.7101 -0.6031 -0.8609
H -1.1079 -0.4997 3.9200
C -0.7035 -0.5622 1.7906
H -1.2498 1.1476 0.6564
C 0.8697 1.0494 0.6685
H -0.0994 0.8238 3.3548
C 0.0954 -2.2212 -2.1688

Frequencies (harmonic, cm-1): 57, 98, 116, 133, 181, 212, 226, 284, 320, 365, 377, 388, 455, 511, 562, 621, 681, 762, 779, 811, 858, 892, 931, 953, 964, 988, 1003, 1017, 1032, 1071, 1099, 1107, 1140, 1151, 1189, 1209, 1250, 1262, 1287, 1297, 1317, 1350, 1357, 1375, 1386, 1387, 1404, 1420, 1438, 1478, 1494, 1497, 1503, 1510, 1513, 1695, 2294, 2989, 3017, 3021, 3037, 3040, 3047, 3062, 3068, 3069, 3095, 3114, 3116, 3119, 3151, 3173
Zero-point energy: 605 kJ/mol
Entropy at 298.15 K (vibrations below 60 cm^-1 counted as 60): 429.6 J/(mol K)
Rotational constants (GHz): 1.638, 0.796, 0.608

**CC[C@H]1C=CCC[C@H]1CC(=O)O, C10H16O2**

28
CC[C@H]1C=CCC[C@H]1CC(=O)O C10H16O2
H 2.5944 0.9766 -0.1522
H 0.1988 4.3498 -0.5713
C 2.1957 -1.0965 -0.4440
O -0.5186 2.9964 1.0924
H 3.0476 -1.4641 -1.0035
H -2.8624 -0.1035 0.1244
H 1.2373 -0.4547 2.1703
C -0.2249 1.1959 -0.4911
C 1.2167 0.3029 1.3835
H -2.9047 -1.7138 0.8285
C -1.4652 -1.5129 -0.7731
C -2.7892 -1.1659 -0.1074
H -1.1805 1.0949 -1.0111
C 1.0141 -1.7031 -0.5795
H 1.2833 1.2739 1.8733
H 3.3164 -0.0609 1.0438
C -0.2475 -1.2670 0.1205
H 0.5480 1.0577 -1.2462
H -0.3786 -1.9030 1.0056
O 0.2486 3.4653 -0.9562
H -1.4674 -2.5697 -1.0503
H -3.6296 -1.4222 -0.7508
H 0.9338 -2.5640 -1.2349
C -0.1143 0.1741 0.6378
C -0.1847 2.6153 0.0006
H -1.3548 -0.9604 -1.7094
C 2.4084 0.0847 0.4556
H -0.9206 0.3743 1.3447

Frequencies (harmonic, cm-1): 25, 49, 100, 123, 155, 203, 211, 244, 268, 340, 352, 423, 438, 470, 541, 558, 578, 644, 676, 682, 764, 781, 832, 856, 898, 913, 948, 954, 989, 1006, 1010, 1050, 1062, 1092, 1107, 1141, 1151, 1160, 1186, 1214, 1251, 1263, 1284, 1288, 1310, 1345, 1360, 1367, 1373, 1388, 1398, 1420, 1428, 1435, 1470, 1493, 1502, 1506, 1509, 1516, 1698, 1813, 2981, 3011, 3030, 3036, 3038, 3054, 3063, 3064, 3069, 3098, 3108, 3112, 3116, 3140, 3166, 3764
Zero-point energy: 649 kJ/mol
Entropy at 298.15 K (vibrations below 60 cm^-1 counted as 60): 450.7 J/(mol K)
Rotational constants (GHz): 1.120, 0.754, 0.547